Calculated geometry (gas phase, Å, at the energy minimum):

31
C13H15NO2
H -1.933 -0.731 2.126
C -2.144 -2.286 -1.787
C -0.584 1.252 3.404
C -1.176 -1.222 0.135
H 4.471 2.772 -2.390
N -1.868 -2.304 -0.359
C 1.537 0.954 -0.604
H -3.401 -3.629 0.059
H 1.342 -0.152 -2.435
C -1.236 -0.559 1.328
H -1.634 1.464 3.198
H -2.906 -1.542 -2.049
H -0.181 2.019 4.057
H -1.233 -2.063 -2.333
C 2.262 1.958 0.055
H -2.496 -3.271 -2.082
H 3.201 0.999 -3.566
H -2.663 -2.882 1.477
C -0.171 0.399 1.269
C -2.995 -2.702 0.456
H -3.790 -1.945 0.471
H -0.496 0.278 3.887
H 1.999 2.225 1.067
C 3.655 2.266 -1.894
C 0.447 0.275 0.058
C 3.309 2.603 -0.589
O 0.186 1.300 2.215
O -0.190 -0.739 -0.642
C 2.940 1.271 -2.552
C 1.892 0.620 -1.917
H 3.859 3.372 -0.065
SMILES: COc1cc(N(C)C)oc1-c1ccccc1

22
C8H10O4
H 0.314 1.445 -2.970
C 2.029 -2.632 -0.066
H 1.140 -3.256 -0.105
O 1.846 -1.447 -0.849
H -3.412 1.028 1.030
C 1.055 1.232 -2.201
H 2.198 2.366 -1.115
H 2.871 -3.143 -0.516
O -1.779 -1.142 2.549
C -1.813 -0.184 1.801
O 1.587 2.503 -1.842
H -3.495 0.674 2.771
H 2.247 -2.376 0.969
H -2.337 1.868 2.144
H 1.824 0.596 -2.643
O 0.091 -1.017 0.557
C -0.681 0.919 -0.253
C -0.861 -0.031 0.708
H -1.270 1.812 -0.378
C 0.844 -0.656 -0.490
C -2.833 0.919 1.946
C 0.434 0.523 -1.049
SMILES: COc1oc(C(C)=O)cc1CO

18
C6H7NO3S
C 0.735 1.881 -1.459
H 0.850 -2.671 -0.129
C -0.365 1.630 0.856
H -0.513 0.411 3.926
H -0.437 2.662 1.149
O 0.075 -0.207 -0.352
H -0.464 -3.765 0.372
N 1.171 1.081 -2.469
C -0.786 0.484 1.603
H 0.998 0.095 -2.464
O 0.824 3.094 -1.477
S -1.603 0.423 3.149
C -0.492 -0.588 0.807
C -0.225 -2.773 0.009
C 0.151 1.178 -0.311
O -0.686 -1.879 1.024
H -0.738 -2.583 -0.931
H 1.505 1.527 -3.303
SMILES: COc1oc(C(N)=O)cc1S

21
C7H11NO2
C -3.141 0.353 -0.488
H -3.060 -0.656 -0.888
H -0.976 2.859 1.320
H 1.258 -2.090 -1.843
N 2.831 -1.997 -0.495
C -0.993 0.344 0.388
C 1.399 -2.052 -0.761
C 0.071 1.155 0.593
H -4.153 0.534 -0.144
H 0.493 3.248 0.421
H 3.298 -2.774 -0.941
H 2.249 0.665 0.209
O -0.616 -0.875 -0.097
C 0.048 2.546 1.127
O -2.295 0.514 0.652
H 3.001 -2.076 0.499
H -2.873 1.078 -1.259
C 0.748 -0.832 -0.212
C 1.215 0.368 0.201
H 0.605 2.619 2.060
H 0.893 -2.931 -0.344
SMILES: COc1oc(CN)cc1C

31
C13H15NO2
H 1.833 -2.559 -2.023
C 2.791 -1.751 -0.410
C 3.911 2.170 0.845
H -2.653 0.805 -1.883
C 0.160 0.821 0.052
N 2.779 -2.303 -1.769
H 4.939 2.464 0.663
H 2.484 -2.547 0.269
H -2.184 0.159 2.316
H -1.241 2.289 -0.553
H -1.103 2.089 1.184
C -3.755 -0.956 1.369
H -0.201 -1.305 -0.127
O 1.293 1.598 0.046
H 3.056 -1.581 -2.422
C -2.295 0.594 0.220
H 3.833 1.660 1.806
H -4.531 -0.797 -1.923
H 3.267 3.046 0.840
C -2.700 -0.051 1.388
C 1.931 -0.547 -0.197
C -2.963 0.312 -0.970
O 3.561 1.278 -0.216
C -4.418 -1.228 0.176
C -1.129 1.544 0.238
H 3.821 -1.500 -0.161
H -4.061 -1.445 2.282
C 0.493 -0.481 -0.102
C -4.019 -0.592 -0.994
C 2.341 0.741 -0.105
H -5.240 -1.929 0.161
SMILES: COc1oc(Cc2ccccc2)cc1CN

23
C8H9NO5
C 1.526 -2.074 1.380
O 0.846 -2.282 2.526
C -0.621 0.338 -0.287
H -3.662 3.359 -0.077
H 4.304 -0.855 -1.766
C 0.876 -1.074 0.545
H -3.544 2.566 -1.656
H -1.523 1.606 -1.608
H 1.337 -2.962 3.003
H -4.735 2.018 -0.457
C -3.730 2.405 -0.596
C -2.758 1.444 0.037
N -1.635 1.182 -0.705
H 3.700 0.354 -0.606
C -0.383 -0.411 0.808
O 0.384 0.219 -1.206
C 3.618 -0.678 -0.945
H -1.007 -0.503 1.674
O 2.541 -2.677 1.117
O 2.306 -0.900 -1.493
H 3.807 -1.371 -0.132
O -2.936 0.946 1.129
C 1.289 -0.650 -0.686
SMILES: COc1oc(NC(C)=O)cc1C(=O)O